Distorted molecules: computed positions (Å) and forces (eV/Å, ±0.009); atoms in the order of the SMILES, hydrogens last

**C[S@@](=O)[C@H](Cl)Cc1ccc(C(F)(F)F)cc1**

Energy above the relaxed shape: 0.318 eV

atom x y z Fx Fy Fz
C1 4.233 -1.194 0.260 1.371 0.518 -1.001
S2 3.152 -2.175 -0.761 -1.276 -0.246 1.193
O3 2.578 -3.205 0.179 0.504 0.548 -0.875
C4 1.761 -0.909 -0.889 0.207 -1.011 0.326
Cl5 2.306 0.412 -1.857 0.284 0.856 -0.646
C6 1.221 -0.482 0.465 -1.057 -0.229 -0.019
C7 -0.203 0.065 0.339 2.085 1.438 0.011
C8 -1.280 -0.729 0.303 -2.131 -2.894 0.065
C9 -2.588 -0.272 0.131 1.037 1.889 0.045
C10 -2.754 1.124 0.012 -0.632 -1.019 0.130
C11 -4.138 1.645 -0.202 -0.738 -0.106 -0.058
F12 -4.254 2.958 0.021 0.194 -0.077 -0.156
F13 -4.550 1.408 -1.468 0.108 0.173 0.359
F14 -5.047 1.049 0.604 0.431 0.053 -0.264
C15 -1.666 1.977 0.059 -0.564 -0.302 -0.159
C16 -0.423 1.429 0.210 2.103 1.267 0.012
H17 5.174 -1.752 0.360 -0.422 -0.002 0.176
H18 3.781 -0.989 1.198 -0.404 -0.138 0.852
H19 4.499 -0.239 -0.219 -0.249 -0.333 -0.072
H20 1.009 -1.459 -1.463 0.036 0.058 0.167
H21 1.219 -1.363 1.106 -0.058 -0.156 -0.019
H22 1.839 0.260 0.942 0.356 0.290 -0.078
H23 -1.137 -1.804 0.430 -0.041 0.194 -0.083
H24 -3.435 -0.912 0.110 -0.397 -0.507 0.004
H25 -1.796 3.031 -0.056 -0.055 0.401 0.027
H26 0.448 2.123 0.209 -0.691 -0.662 0.061

**FC/C=C\OCCCl**

Energy above the relaxed shape: 1.461 eV

atom x y z Fx Fy Fz
F1 -3.278 0.629 0.431 0.988 -1.337 0.059
C2 -2.398 -0.530 0.707 -1.852 1.243 -2.218
C3 -1.619 -0.861 -0.543 -4.392 1.017 2.618
C4 -0.361 -0.769 -0.555 5.980 -1.599 -2.985
O5 0.397 -0.648 0.547 2.621 0.501 -0.406
C6 1.805 -0.202 0.204 -2.789 3.434 3.207
C7 1.674 1.443 -0.105 3.765 -5.363 0.009
Cl8 3.405 1.801 -0.428 -0.018 0.509 -0.224
H9 -1.847 -0.201 1.520 1.399 0.337 1.276
H10 -3.080 -1.291 1.008 -0.409 -0.645 0.097
H11 -2.151 -1.016 -1.414 -0.958 -0.419 -1.534
H12 0.239 -1.069 -1.559 -1.275 0.972 2.281
H13 2.222 -0.676 -0.628 0.324 -0.923 -1.272
H14 2.406 -0.348 1.149 -0.740 0.117 -1.245
H15 1.145 1.540 -0.975 -1.449 0.710 -1.838
H16 1.426 1.968 0.725 -1.196 1.446 2.177

**C=C(CO/C=C/c1ccc(OC)cc1)C(=O)OC**

Energy above the relaxed shape: 9.005 eV

atom x y z Fx Fy Fz
C1 -0.267 -1.905 4.308 2.115 -1.934 -2.516
C2 -0.762 -0.904 3.668 -2.415 2.838 -1.388
C3 -0.588 -0.481 2.185 3.723 -1.421 2.689
O4 0.346 -1.545 1.566 -4.195 0.471 9.183
C5 0.550 -1.320 0.417 6.415 2.090 -13.081
C6 0.454 -0.126 -0.432 -1.577 -3.159 2.736
C7 0.713 0.039 -1.852 0.246 0.442 1.958
C8 1.869 -0.476 -2.307 4.492 -4.595 -1.467
C9 2.220 -0.436 -3.681 0.576 -0.144 1.859
C10 1.415 0.305 -4.540 5.473 -2.157 -1.463
O11 2.096 0.408 -5.844 -5.795 1.031 2.089
C12 1.053 1.118 -6.630 10.290 4.683 -1.801
C13 0.323 0.897 -4.054 0.631 -0.278 1.851
C14 0.027 0.876 -2.717 -3.778 -0.616 2.070
C15 -1.685 0.182 4.389 10.617 -24.596 11.561
O16 -1.932 1.015 3.865 -8.863 24.648 -13.916
O17 -1.740 -0.150 5.667 -1.670 -0.249 2.937
C18 -2.603 0.699 6.492 3.699 4.950 -5.161
H19 0.373 -2.616 3.794 -0.035 0.031 0.059
H20 -0.385 -2.022 5.299 -0.641 -0.376 3.123
H21 0.072 0.451 2.213 -1.434 -0.956 -0.595
H22 -1.509 -0.475 1.668 -0.657 0.363 -0.819
H23 1.422 -2.104 -0.016 -2.551 1.607 0.810
H24 -0.265 0.546 -0.074 -0.939 1.245 0.606
H25 2.594 -1.295 -1.658 -2.234 2.799 -1.478
H26 3.194 -0.888 -3.974 -1.098 0.477 -0.121
H27 0.939 2.252 -6.347 0.976 -1.756 -0.035
H28 0.131 0.942 -6.764 -6.576 -3.450 -0.379
H29 1.681 1.107 -7.587 -1.764 0.371 0.673
H30 -0.257 1.511 -4.547 -2.741 2.764 -3.074
H31 -1.057 1.252 -2.349 2.788 -0.483 -0.939
H32 -2.055 1.877 6.320 -1.465 -3.141 1.191
H33 -3.471 0.896 5.917 -1.422 -0.408 0.279
H34 -2.612 0.435 7.469 -0.194 -1.088 2.560

**c1ccc(Oc2cccc(C[C@@H]3CO3)c2)cc1**

Energy above the relaxed shape: 2.925 eV

atom x y z Fx Fy Fz
C1 0.664 -2.206 3.063 -6.605 -8.643 11.095
C2 1.596 -2.881 2.554 5.771 -1.484 -4.656
C3 2.181 -2.105 1.559 1.214 -0.211 -1.048
C4 1.693 -0.828 1.316 0.022 0.065 -0.102
O5 2.353 -0.073 0.373 0.028 0.112 -0.047
C6 1.602 0.694 -0.489 0.003 -0.085 0.023
C7 2.141 1.912 -0.881 -0.001 0.007 -0.010
C8 1.447 2.691 -1.797 0.007 0.000 0.006
C9 0.226 2.261 -2.308 0.003 0.029 -0.019
C10 -0.309 1.037 -1.917 0.000 -0.017 0.003
C11 -1.649 0.571 -2.422 -0.020 -0.002 0.006
C12 -2.712 0.764 -1.373 -0.016 0.013 0.005
C13 -3.046 -0.294 -0.424 -0.017 -0.014 0.005
O14 -3.909 0.003 -1.528 0.024 0.013 0.012
C15 0.392 0.249 -1.005 0.028 0.036 0.000
C16 0.630 -0.317 2.054 -0.213 1.516 -0.593
C17 0.050 -1.106 3.039 -1.606 6.887 -2.296
H18 0.074 -2.993 4.066 1.473 1.975 -2.528
H19 1.975 -3.875 2.746 -0.449 0.163 0.341
H20 3.011 -2.469 0.972 0.094 0.108 -0.159
H21 3.088 2.227 -0.468 0.003 0.002 0.000
H22 1.859 3.640 -2.109 -0.008 -0.007 -0.001
H23 -0.310 2.876 -3.019 -0.005 0.000 0.003
H24 -1.925 1.126 -3.318 -0.001 0.002 -0.015
H25 -1.618 -0.487 -2.686 0.007 -0.009 0.006
H26 -2.882 1.790 -1.063 0.009 -0.006 -0.002
H27 -2.532 -1.246 -0.492 -0.007 0.008 0.001
H28 -3.446 -0.039 0.550 0.004 -0.008 -0.019
H29 -0.004 -0.709 -0.695 -0.005 -0.017 0.002
H30 0.267 0.682 1.857 0.089 0.119 -0.146
H31 -0.774 -0.711 3.618 0.172 -0.555 0.134

**NC(=O)/C=C\C=C/C(F)(F)F**

Energy above the relaxed shape: 3.172 eV

atom x y z Fx Fy Fz
N1 0.667 -1.551 3.115 5.657 1.482 6.527
C2 0.183 -1.281 1.974 -4.966 -2.586 -5.585
O3 -0.854 -1.992 1.540 3.820 3.055 1.167
C4 0.930 -0.239 1.136 -0.089 2.808 0.115
C5 0.397 0.420 0.016 0.163 -3.769 0.921
C6 -0.711 -0.128 -0.828 2.907 -5.355 11.884
C7 -1.242 0.332 -1.796 -0.501 7.216 -10.368
C8 -0.431 1.542 -2.502 -0.721 -3.400 -1.885
F9 0.845 1.268 -2.957 -0.465 0.055 1.653
F10 -1.037 1.759 -3.668 -1.049 0.720 -0.541
F11 -0.450 2.606 -1.798 0.535 2.018 1.097
H12 0.518 -2.298 3.818 -0.843 0.650 -1.638
H13 1.500 -0.909 3.487 -2.484 -1.875 -1.353
H14 1.893 0.327 1.621 -2.425 -1.740 -1.102
H15 0.996 1.103 -0.468 1.309 1.769 -0.482
H16 -1.198 -0.933 -0.249 0.245 0.033 -0.600
H17 -2.002 0.142 -2.502 -1.093 -1.079 0.189

**CC(=O)Oc1ccc(-c2cccs2)cc1**

Energy above the relaxed shape: 0.379 eV

atom x y z Fx Fy Fz
C1 0.885 -3.207 4.011 -0.011 0.011 -0.018
C2 0.220 -2.440 2.909 -0.015 -0.016 -0.015
O3 -0.928 -2.530 2.579 0.007 0.008 0.013
O4 1.121 -1.606 2.316 0.009 -0.012 0.010
C5 0.693 -0.819 1.252 0.003 -0.007 -0.002
C6 0.110 -1.375 0.122 0.006 -0.004 0.017
C7 -0.225 -0.548 -0.939 0.004 0.022 -0.010
C8 0.009 0.830 -0.883 -0.024 -0.158 0.027
C9 -0.378 1.687 -2.008 0.011 0.030 0.004
C10 -1.408 1.505 -2.895 -0.006 -0.015 0.007
C11 -1.502 2.542 -3.861 0.018 0.016 0.007
C12 -0.540 3.498 -3.694 0.005 -0.008 0.014
S13 0.482 3.137 -2.369 -0.021 -0.009 -0.011
C14 0.605 1.359 0.263 -1.066 -6.302 -0.438
C15 0.949 0.539 1.329 -0.032 -0.110 -0.033
H16 1.320 -2.515 4.728 0.006 0.009 0.017
H17 1.694 -3.806 3.599 0.010 -0.008 -0.004
H18 0.155 -3.845 4.495 -0.001 -0.001 0.006
H19 -0.077 -2.437 0.073 0.002 0.015 0.000
H20 -0.658 -0.978 -1.830 -0.010 -0.014 -0.017
H21 -2.091 0.672 -2.836 0.005 0.005 -0.003
H22 -2.251 2.583 -4.636 -0.003 -0.004 -0.003
H23 -0.377 4.388 -4.276 0.003 0.005 -0.003
H24 0.762 2.296 0.324 1.101 6.540 0.430
H25 1.408 0.943 2.219 0.001 0.007 0.008